Computed conformers (gas phase, atoms numbered as in the SMILES, hydrogens last, ±0.004 eV):

O=C(O)[C@]12CCCC[C@@H]1CCC2

conformer,shape,energy above the lowest (eV)
1,O1-C2-O3-H13 1°; O1-C2-C4-C5 132°; C2 on C4 axial; C12 on C4 equatorial; C10 on C9 equatorial,0.000
2,O1-C2-O3-H13 0°; O1-C2-C4-C5 -26°; C2 on C4 axial; C12 on C4 equatorial; C10 on C9 equatorial,0.055
3,O1-C2-O3-H13 -180°; O1-C2-C4-C5 127°; C2 on C4 axial; C12 on C4 equatorial; C10 on C9 equatorial,0.199
4,O1-C2-O3-H13 1°; O1-C2-C4-C5 137°,0.234
5,O1-C2-O3-H13 -1°; O1-C2-C4-C5 -144°,0.281

c1ccc2nc(COc3ccncc3)nnc2c1

conformer,shape,energy above the lowest (eV)
1,N5-C6-C7-O8 33°; C6-C7-O8-C9 68°; C7-O8-C9-C10 4°,0.000
2,N5-C6-C7-O8 -42°; C6-C7-O8-C9 -68°; C7-O8-C9-C10 176°,0.001
3,N5-C6-C7-O8 -40°; C6-C7-O8-C9 -67°; C7-O8-C9-C10 -5°,0.001
4,N5-C6-C7-O8 -90°; C6-C7-O8-C9 179°; C7-O8-C9-C10 -178°,0.041
5,N5-C6-C7-O8 -104°; C6-C7-O8-C9 -179°; C7-O8-C9-C10 -3°,0.043

CO[C@H]1CCN([P@](C)CC(CCl)CCl)C[C@@H]1C#Cc1cccs1

conformer,shape,energy above the lowest (eV)
1,C1-O2-C3-C4 78°; C5-N6-P7-C8 -107°; N6-P7-C9-C10 -87°; P7-C9-C10-C11 62°; C9-C10-C11-Cl12 -85°; O2 on C3 equatorial; P7 on N6 equatorial; C17 on C16 equatorial,0.000
2,C1-O2-C3-C4 154°; C5-N6-P7-C8 59°; N6-P7-C9-C10 -149°; P7-C9-C10-C11 53°; C9-C10-C11-Cl12 170°; O2 on C3 equatorial; P7 on N6 equatorial; C17 on C16 equatorial,0.058
3,C1-O2-C3-C4 169°; C5-N6-P7-C8 42°; N6-P7-C9-C10 -88°; P7-C9-C10-C11 57°; C9-C10-C11-Cl12 62°,0.090
4,C1-O2-C3-C4 81°; C5-N6-P7-C8 43°; N6-P7-C9-C10 -63°; P7-C9-C10-C11 165°; C9-C10-C11-Cl12 -66°,0.115
5,C1-O2-C3-C4 172°; C5-N6-P7-C8 51°; N6-P7-C9-C10 -168°; P7-C9-C10-C11 -167°; C9-C10-C11-Cl12 68°,0.171